Calculated enthalpies of homolysis (gas phase, 298.15 K, ±2 kJ/mol)

ClCN1C=CNC=C1:

bond: radicals formed, enthalpy of homolysis (kJ/mol)
C-N: [CH2]Cl + C1=CNC=C[N]1, 211
N-H: ClCN1C=C[N]C=C1 + [H], 274
C-Cl: [Cl] + [CH2]N1C=CNC=C1, 327
C-H: Cl[CH]N1C=CNC=C1 + [H], 393
C-H: ClCN1[C]=CNC=C1 + [H], 428
C-H: ClCN1C=[C]NC=C1 + [H], 432

COc1ccc2ccc(C3CC3)nc2c1:

C-O: [CH3] + [O]c1ccc2ccc(C3CC3)nc2c1, 274
C-H: [CH2]Oc1ccc2ccc(C3CC3)nc2c1 + [H], 411
C-H: COc1ccc2ccc([C]3CC3)nc2c1 + [H], 422
C-O: C[O] + [c]1ccc2ccc(C3CC3)nc2c1, 431
C-H: COc1ccc2ccc(C3[CH]C3)nc2c1 + [H], 460
C-C: COc1ccc2cc[c]nc2c1 + [CH]1CC1, 460
C-H: COc1ccc2[c]cc(C3CC3)nc2c1 + [H], 470
C-H: COc1c[c]c2ccc(C3CC3)nc2c1 + [H], 472
C-H: COc1ccc2c[c]c(C3CC3)nc2c1 + [H], 474
C-H: COc1[c]cc2ccc(C3CC3)nc2c1 + [H], 479
C-H: COc1[c]c2nc(C3CC3)ccc2cc1 + [H], 482

COC1(C(N)=O)CC1:

C-O: [CH3] + NC(=O)C1([O])CC1, 289
C-C: CO[C]1CC1 + N[C]=O, 397
C-O: C[O] + NC(=O)[C]1CC1, 398
C-H: [CH2]OC1(C(N)=O)CC1 + [H], 405
C-N: COC1([C]=O)CC1 + [NH2], 419
C-H: COC1(C(N)=O)[CH]C1 + [H], 460
N-H: COC1(C([NH])=O)CC1 + [H], 478

Cc1cscc1C1CC1:

C-H: [CH2]c1cscc1C1CC1 + [H], 376
C-H: Cc1cscc1[C]1CC1 + [H], 409
C-C: [CH3] + [c]1cscc1C1CC1, 442
C-H: Cc1cscc1C1[CH]C1 + [H], 455
C-C: Cc1[c]csc1 + [CH]1CC1, 481
C-H: Cc1[c]scc1C1CC1 + [H], 491
C-H: Cc1cs[c]c1C1CC1 + [H], 492